Conformers (calculated, gas phase, atoms numbered as in the SMILES, hydrogens last, from a machine-learned potential, ±0.1 kcal/mol)

O/N=C/CNC1CCC1:

conformer	shape	relative energy (kcal/mol)
1	H10-O1-N2-C3 180°; N2-C3-C4-N5 -122°; C3-C4-N5-C6 74°; C4-N5-C6-C7 172°	0.00
2	H10-O1-N2-C3 -179°; N2-C3-C4-N5 -119°; C3-C4-N5-C6 -177°; C4-N5-C6-C7 -173°	0.05
3	H10-O1-N2-C3 -180°; N2-C3-C4-N5 120°; C3-C4-N5-C6 176°; C4-N5-C6-C7 -178°	0.51
4	H10-O1-N2-C3 -179°; N2-C3-C4-N5 118°; C3-C4-N5-C6 175°; C4-N5-C6-C7 -82°	1.12

CC[Si](C)(C)c1c(N)cc(OC)nc1B(O)O:

conformer	shape	relative energy (kcal/mol)
1	C1-C2-Si3-C4 -69°; C2-Si3-C6-C7 -106°; C6-C7-N8-H29 162°; C9-C10-O11-C12 178°; N13-C14-B15-O16 168°; hydrogen bond O17-H···N13 2.02 Å	0.00
2	C1-C2-Si3-C4 -176°; C2-Si3-C6-C7 -120°; C6-C7-N8-H29 -23°; C9-C10-O11-C12 -179°; N13-C14-B15-O16 -172°; hydrogen bond O17-H···N13 1.99 Å	0.07
3	C1-C2-Si3-C4 -177°; C2-Si3-C6-C7 -27°; C6-C7-N8-H29 -162°; C9-C10-O11-C12 -178°; N13-C14-B15-O16 17°; hydrogen bond O16-H···N13 2.13 Å	0.64
4	C1-C2-Si3-C4 -11°; C2-Si3-C6-C7 128°; C6-C7-N8-H29 162°; C9-C10-O11-C12 179°; N13-C14-B15-O16 -11°; hydrogen bond O16-H···N13 2.03 Å	1.62
5	C1-C2-Si3-C4 -57°; C2-Si3-C6-C7 -6°; C6-C7-N8-H29 163°; C9-C10-O11-C12 -1°; N13-C14-B15-O16 -175°; hydrogen bond O17-H···N13 2.00 Å	3.59

C[Si](C)(C)[C@H]1CCC[C@](Cl)([C@H](N)Nc2ccccc2)N1:

conformer	shape	relative energy (kcal/mol)
1	C1-Si2-C5-C6 -173°; C8-C9-C11-N12 -176°; C9-C11-N12-H38 172°; C9-C11-N13-C14 -173°; C11-N13-C14-C15 25°; Si2 on C5 equatorial; Cl10 on C9 equatorial; C11 on C9 axial	0.00
2	C1-Si2-C5-C6 -173°; C8-C9-C11-N12 -177°; C9-C11-N12-H38 175°; C9-C11-N13-C14 -98°; C11-N13-C14-C15 142°; Si2 on C5 equatorial; Cl10 on C9 equatorial; C11 on C9 axial	1.01